# Computed isomers (isolated molecules, 298.15 K)

## C12H16N6Si (±0.8 kcal/mol)

isomer: ΔH relative to the lowest isomer listed (kcal/mol)
C=C(c1cnc(/N=N/c2ncccn2)[nH]1)[Si](C)(C)C: 0.0
CN(C)c1nnc2ncc(C#C[Si](C)(C)C)nc2n1: 16.1

## C15H18Br2F3NO2S (±0.3 kcal/mol)

C[C@@H]1CCS[C@@]1(C[C@H](c1ccc(Br)nc1)[C@@H](Br)CO)OC(F)(F)F: 0.0
C[C@@H]1CCS[C@@]1(C[C@@H](c1ccc(Br)nc1)[C@H](Br)CO)OC(F)(F)F: 1.1
C[C@@H]1CCS[C@@]1(C[C@@H](c1ccc(Br)nc1)[C@@H](Br)CO)OC(F)(F)F: 1.4
C[C@@H]1CCS[C@@]1(C[C@H](c1ccc(Br)nc1)[C@H](Br)CO)OC(F)(F)F: 1.9

## C4H4ClNOS (±0.4 kcal/mol)

OCc1csc(Cl)n1: 0.0
OCc1csnc1Cl: 1.0
COc1csc(Cl)n1: 7.0
CSc1coc(Cl)n1: 9.0
CSc1cc(Cl)no1: 30.9